# Tautomeric equilibria (computed, gas phase, 298.15 K, ±0.4 to 0.9 kcal/mol)

tautomer A,tautomer B,ΔH (A to B) (kcal/mol),ΔG (A to B) (kcal/mol)
CCC1(C(O)=C2OCCC2C)CCCNCS1,CCC1(C(=O)C2OCCC2C)CCCNCS1,-8.2,-7.9
CCC1(C(=N)O)CC1,CCC1(C(N)=O)CC1,-12.5,-12.8
CCC1(C(=N)O)CCCC([N+](=O)[O-])C1,CCC1(C(N)=O)CCCC([N+](=O)[O-])C1,-16.5,-16.6
CCC1(C(=N)O)CCCC(=[N+]([O-])O)C1,CCC1(C(N)=O)CCCC([N+](=O)[O-])C1,-26.0,-27.1
CCC1(C(N)=O)CCCC(=[N+]([O-])O)C1,CCC1(C(N)=O)CCCC([N+](=O)[O-])C1,-12.6,-12.5
CCC1(C(=N)O)OCCCC1N,CCC1(C(N)=O)OCCCC1N,-13.9,-14.8
CCC1(CF)OCC(N=C(O)c2cnsn2)CC(Br)S1,CCC1(CF)OCC(NC(=O)c2cnsn2)CC(Br)S1,-16.3,-15.9
CCC1(NC(O)=C2CCC2)COC(N=C(C)O)CC(OC)C1,CCC1(NC(=O)C2CCC2)COC(NC(C)=O)CC(OC)C1,-40.5,-39.8
C=C(O)NC1CC(OC)CC(CC)(N=C(O)C2CCC2)CO1,CCC1(NC(=O)C2CCC2)COC(NC(C)=O)CC(OC)C1,-40.6,-41.3
C=C(O)NC1CC(OC)CC(CC)(NC(O)=C2CCC2)CO1,CCC1(NC(=O)C2CCC2)COC(NC(C)=O)CC(OC)C1,-53.7,-53.7
C=C(O)NC1CC(OC)CC(CC)(NC(=O)C2CCC2)CO1,CCC1(NC(=O)C2CCC2)COC(NC(C)=O)CC(OC)C1,-27.8,-28.1
CCC1(S(=O)(=O)Nc2n[nH]nc2C#COC)OCC1Cl,CCC1(S(=O)(=O)Nc2[nH]nnc2C#COC)OCC1Cl,0.5,0.6
CCC1(S(=O)(=O)Nc2nn[nH]c2C#COC)OCC1Cl,CCC1(S(=O)(=O)Nc2[nH]nnc2C#COC)OCC1Cl,-1.0,-1.4
CCC1(S(=O)(=O)N=c2[nH][nH]nc2C#COC)OCC1Cl,CCC1(S(=O)(=O)Nc2[nH]nnc2C#COC)OCC1Cl,-12.4,-12.4
C=C(O)NC12CCCCC1(CC)C(O)CC2,CCC12CCCCC1(NC(C)=O)CCC2O,-29.7,-30.3
CCC12CCCCC1(N=C(C)O)CCC2O,CCC12CCCCC1(NC(C)=O)CCC2O,-20.0,-21.1
CCC1C(=C(O)O)SCC1B(O)O,CCC1C(B(O)O)CSC1C(=O)O,-21.4,-21.4